Computed forces (±0.009 eV/Å), one bond to hydrogen stretched or pressed. Atoms in the order of the SMILES, hydrogens last

molecule	bond	relaxed length (Å)	length (Å)	force on H, away from its neighbour (eV/Å)	energy above the relaxed shape (eV)
C=C(C)[C@@H](O)Cc1ccc(C(F)(F)F)cc1	C16–H29	1.080	1.405	-4.842	1.057